**Conformers (calculated, gas phase, atoms numbered as in the SMILES, hydrogens last, ±0.4 kJ/mol)**

C=C(CO/C=C/OC(C)=O)c1ccco1

conformer	shape	relative energy (kJ/mol)
1	C1-C2-C3-O4 -118°; C2-C3-O4-C5 -179°; C3-O4-C5-C6 0°; C5-C6-O7-C8 179°; C6-O7-C8-C9 -179°	0.00
2	C1-C2-C3-O4 -115°; C2-C3-O4-C5 -177°; C3-O4-C5-C6 0°; C5-C6-O7-C8 -171°; C6-O7-C8-C9 -178°	0.38
3	C1-C2-C3-O4 -132°; C2-C3-O4-C5 73°; C3-O4-C5-C6 0°; C5-C6-O7-C8 -177°; C6-O7-C8-C9 -179°	0.70
4	C1-C2-C3-O4 -10°; C2-C3-O4-C5 -81°; C3-O4-C5-C6 7°; C5-C6-O7-C8 175°; C6-O7-C8-C9 179°	3.56
5	C1-C2-C3-O4 -116°; C2-C3-O4-C5 -178°; C3-O4-C5-C6 -1°; C5-C6-O7-C8 -178°; C6-O7-C8-C9 -179°	6.92

C=C(CO/C=C\OC(C)=O)c1ccco1

conformer	shape	relative energy (kJ/mol)
1	C1-C2-C3-O4 126°; C2-C3-O4-C5 -63°; C3-O4-C5-C6 -177°; C5-C6-O7-C8 178°; C6-O7-C8-C9 -180°	0.00
2	C1-C2-C3-O4 -15°; C2-C3-O4-C5 -74°; C3-O4-C5-C6 1°; C5-C6-O7-C8 158°; C6-O7-C8-C9 -176°	0.12
3	C1-C2-C3-O4 -125°; C2-C3-O4-C5 64°; C3-O4-C5-C6 174°; C5-C6-O7-C8 -178°; C6-O7-C8-C9 -179°	0.14
4	C1-C2-C3-O4 -121°; C2-C3-O4-C5 -176°; C3-O4-C5-C6 159°; C5-C6-O7-C8 -179°; C6-O7-C8-C9 -178°	4.61
5	C1-C2-C3-O4 -122°; C2-C3-O4-C5 -173°; C3-O4-C5-C6 153°; C5-C6-O7-C8 -177°; C6-O7-C8-C9 -178°	5.06

C(=N/[C@]12CCCC[C@H]1CC2)/[C@@H]1OCCC[C@H]2CCCC[C@@H]21

conformer	shape	relative energy (kJ/mol)
1	C1-N2-C3-C4 -88°; N2-C1-C11-O12 -97°; N2 on C3 axial; C10 on C3 axial; C9 on C8 axial; C15 on C16 equatorial; C11 on C21 equatorial	0.00
2	C1-N2-C3-C4 101°; N2-C1-C11-O12 -101°	8.95
3	C1-N2-C3-C4 -78°; N2-C1-C11-O12 -106°	17.68
4	C1-N2-C3-C4 -93°; N2-C1-C11-O12 -158°	20.65